# Bonds broken and formed (calculated, isolated molecules, 298.15 K, bond dissociation enthalpies in kcal/mol, from a machine-learned potential, ±0.5 kcal/mol)

CCc1nc(C(F)(F)F)c[nH]1 + hydrogen sulfide, S → FC(F)(F)c1c[nH]c(S)n1 + ethane, CC: ΔH 7.7 kcal/mol
  broken: C-C in CCc1nc(C(F)(F)F)c[nH]1 110.1, S-H in hydrogen sulfide, S 90.9
  formed: C-S in FC(F)(F)c1c[nH]c(S)n1 92.3, C-H in ethane, CC 101.0